Calculated positions (nm), relaxed molecules. Atoms in the order of the SMILES, hydrogens last

C=CC[C@@H](C=O)[N+](=O)[O-]

atom	x (nm)	y (nm)	z (nm)
C1	-0.0784	-0.0118	-0.2376
C2	-0.1195	-0.0058	-0.1112
C3	-0.0477	-0.0728	0.0017
C4	0.0131	0.0284	0.0989
C5	0.0820	-0.0429	0.2141
O6	0.0184	-0.1081	0.2926
N7	0.1132	0.1124	0.0268
O8	0.0925	0.2321	0.0188
O9	0.2102	0.0535	-0.0190
H10	-0.1322	0.0386	-0.3165
H11	0.0100	-0.0677	-0.2652
H12	-0.2077	0.0517	-0.0857
H13	0.0317	-0.1370	-0.0363
H14	-0.1156	-0.1340	0.0612
H15	-0.0620	0.0969	0.1375
H16	0.1916	-0.0334	0.2200

Bonds of each atom but hydrogen, with their lengths:
C1: C2 0.1330, H10 0.1080, H11 0.1082
C2: C1 0.1330, C3 0.1496, H12 0.1083
C3: C2 0.1496, C4 0.1529, H13 0.1089, H14 0.1091
C4: C3 0.1529, C5 0.1520, N7 0.1492, H15 0.1087
C5: C4 0.1520, O6 0.1202, H16 0.1102
O6: C5 0.1202
N7: C4 0.1492, O8 0.1217, O9 0.1224
O8: N7 0.1217
O9: N7 0.1224

Angles: C1–C2–C3 123°, C2–C3–C4 112°, C3–C4–C5 111°, C3–C4–N7 109°, C5–C4–N7 109°, C4–C5–O6 121°, C4–N7–O8 118°, C4–N7–O9 116°, O8–N7–O9 126°

C4 [C@@H]: H15, C5, N7 clockwise seen from C3

C#CC[C@@H]1N[C@@H]1SC

atom	x (nm)	y (nm)	z (nm)
C1	0.1909	0.1975	-0.0938
C2	0.1112	0.1691	-0.0079
C3	0.0118	0.1338	0.0934
C4	-0.1097	0.0695	0.0317
N5	-0.1953	-0.0053	0.1242
C6	-0.1238	-0.0777	0.0190
S7	-0.0016	-0.1926	0.0779
C8	0.0972	-0.2031	-0.0726
H9	0.2620	0.2230	-0.1684
H10	-0.0186	0.2234	0.1475
H11	0.0550	0.0647	0.1656
H12	-0.1585	0.1278	-0.0456
H13	-0.2931	0.0040	0.0998
H14	-0.1817	-0.1140	-0.0652
H15	0.1767	-0.2747	-0.0531
H16	0.0371	-0.2391	-0.1558
H17	0.1407	-0.1063	-0.0968

Bonds of each atom but hydrogen, with their lengths:
C1: C2 0.1206, H9 0.1062
C2: C1 0.1206, C3 0.1462
C3: C2 0.1462, C4 0.1507, H10 0.1090, H11 0.1089
C4: C3 0.1507, N5 0.1466, C6 0.1484, H12 0.1084
N5: C4 0.1466, C6 0.1464, H13 0.1012
C6: C4 0.1484, N5 0.1464, S7 0.1778, H14 0.1084
S7: C6 0.1778, C8 0.1803
C8: S7 0.1803, H15 0.1088, H16 0.1088, H17 0.1088

Angles: C1–C2–C3 178°, C2–C3–C4 112°, C3–C4–N5 115°, C3–C4–C6 122°, N5–C4–C6 59°, C4–N5–C6 61°, C4–C6–N5 60°, C4–C6–S7 123°, N5–C6–S7 115°, C6–S7–C8 98°

CS[C@@H](O)[C@H](O)C[C@@H]1CO1

atom	x (nm)	y (nm)	z (nm)
C1	-0.3194	-0.1998	-0.1042
S2	-0.2079	-0.1589	0.0313
C3	-0.1030	-0.0412	-0.0590
O4	-0.1733	0.0723	-0.1021
C5	0.0146	-0.0017	0.0302
O6	-0.0403	0.0780	0.1336
C7	0.1191	0.0741	-0.0507
C8	0.2392	0.1201	0.0274
C9	0.2877	0.0553	0.1491
O10	0.2149	0.1790	0.1566
H11	-0.2671	-0.2540	-0.1827
H12	-0.3635	-0.1089	-0.1443
H13	-0.3978	-0.2629	-0.0633
H14	-0.0667	-0.0911	-0.1488
H15	-0.1920	0.1226	-0.0219
H16	0.0583	-0.0934	0.0712
H17	0.0319	0.1303	0.1709
H18	0.0711	0.1608	-0.0966
H19	0.1545	0.0101	-0.1318
H20	0.3120	0.1761	-0.0302
H21	0.3922	0.0635	0.1757
H22	0.2352	-0.0303	0.1893

Bonds of each atom but hydrogen, with their lengths:
C1: S2 0.1802, H11 0.1088, H12 0.1087, H13 0.1086
S2: C1 0.1802, C3 0.1817
C3: S2 0.1817, O4 0.1403, C5 0.1528, H14 0.1090
O4: C3 0.1403, H15 0.0965
C5: C3 0.1528, O6 0.1416, C7 0.1524, H16 0.1095
O6: C5 0.1416, H17 0.0966
C7: C5 0.1524, C8 0.1505, H18 0.1092, H19 0.1092
C8: C7 0.1505, C9 0.1462, O10 0.1441, H20 0.1084
C9: C8 0.1462, O10 0.1437, H21 0.1081, H22 0.1082
O10: C8 0.1441, C9 0.1437

Angles: C1–S2–C3 98°, S2–C3–O4 113°, S2–C3–C5 109°, O4–C3–C5 111°, C3–C5–O6 106°, C3–C5–C7 110°, O6–C5–C7 112°, C5–C7–C8 115°, C7–C8–C9 124°, C7–C8–O10 117°, C9–C8–O10 59°, C8–C9–O10 60°, C8–O10–C9 61°

C3 [C@@H]: H14, O4, C5 clockwise seen from S2
C5 [C@H]: H16, O6, C7 anticlockwise seen from C3

Cc1ccc(CC(=N)OC(F)(F)F)cc1

atom	x (nm)	y (nm)	z (nm)
C1	-0.0822	0.3985	0.1318
C2	-0.0282	0.2625	0.0979
C3	-0.0477	0.1543	0.1836
C4	-0.0008	0.0276	0.1507
C5	0.0673	0.0059	0.0312
C6	0.1136	-0.1317	-0.0067
C7	0.0098	-0.2086	-0.0840
N8	-0.1057	-0.1756	-0.1206
O9	0.0617	-0.3335	-0.1133
C10	-0.0141	-0.4233	-0.1824
F11	0.0602	-0.5323	-0.1950
F12	-0.0459	-0.3807	-0.3035
F13	-0.1251	-0.4561	-0.1182
C14	0.0875	0.1139	-0.0544
C15	0.0405	0.2404	-0.0213
H16	-0.1833	0.4106	0.0929
H17	-0.0863	0.4134	0.2396
H18	-0.0205	0.4771	0.0887
H19	-0.1000	0.1691	0.2772
H20	-0.0171	-0.0550	0.2187
H21	0.2038	-0.1275	-0.0680
H22	0.1390	-0.1904	0.0817
H23	-0.1252	-0.0808	-0.0896
H24	0.1407	0.0990	-0.1476
H25	0.0577	0.3231	-0.0890

Bonds of each atom but hydrogen, with their lengths:
C1: C2 0.1502, H16 0.1090, H17 0.1089, H18 0.1088
C2: C1 0.1502, C3 0.1394, C15 0.1393
C3: C2 0.1394, C4 0.1391, H19 0.1082
C4: C3 0.1391, C5 0.1392, H20 0.1082
C5: C4 0.1392, C6 0.1500, C14 0.1393
C6: C5 0.1500, C7 0.1505, H21 0.1091, H22 0.1091
C7: C6 0.1505, N8 0.1256, O9 0.1384
N8: C7 0.1256, H23 0.1016
O9: C7 0.1384, C10 0.1363
C10: O9 0.1363, F11 0.1325, F12 0.1323, F13 0.1324
F11: C10 0.1325
F12: C10 0.1323
F13: C10 0.1324
C14: C5 0.1393, C15 0.1389, H24 0.1083
C15: C2 0.1393, C14 0.1389, H25 0.1083

Angles: C1–C2–C3 121°, C1–C2–C15 121°, C3–C2–C15 118°, C2–C3–C4 121°, C3–C4–C5 121°, C4–C5–C6 121°, C4–C5–C14 119°, C6–C5–C14 121°, C5–C6–C7 113°, C6–C7–N8 131°, C6–C7–O9 108°, N8–C7–O9 121°, C7–O9–C10 120°, O9–C10–F11 106°, O9–C10–F12 113°, O9–C10–F13 113°, F11–C10–F12 108°, F11–C10–F13 108°, F12–C10–F13 109°, C5–C14–C15 121°, C2–C15–C14 121°